# Bond lengths and angles of c1ccc(CN[C@@]23CCO[C@@H]2CC3)cc1 (calculated, gas phase, atoms numbered as in the SMILES, hydrogens last)

bond,length (Å)
C1:C2,1.389
C2:C3,1.393
C3:C4,1.392
C4-C5,1.504
C5-N6,1.460
N6-C7,1.448
C7-C8,1.534
C8-C9,1.523
C9-O10,1.424
O10-C11,1.414
C11-C12,1.545
C12-C13,1.549
C4:C14,1.396
C14:C15,1.388
C15:C1,1.393
C11-C7,1.554
C13-C7,1.551

angle,value (degrees)
C2-C1-C15,119.7
C1-C2-C3,120.0
C2-C3-C4,120.7
C3-C4-C5,120.8
C3-C4-C14,118.9
C5-C4-C14,120.3
C4-C5-N6,110.8
C5-N6-C7,113.1
N6-C7-C8,117.4
N6-C7-C11,114.9
N6-C7-C13,113.6
C8-C7-C11,103.0
C8-C7-C13,114.5
C11-C7-C13,89.7